**Calculated bond lengths and angles (gas phase, atoms numbered as in the SMILES, hydrogens last)**

**C=C(C)CO/C=C/Cl**

bond	length (Å)
C1=C2	1.333
C2-C3	1.497
C2-C4	1.496
C4-O5	1.426
O5-C6	1.349
C6=C7	1.335
C7-Cl8	1.728

angle	value (degrees)
C1-C2-C3	123.4
C1-C2-C4	120.3
C3-C2-C4	116.3
C2-C4-O5	108.4
C4-O5-C6	115.8
O5-C6-C7	126.7
C6-C7-Cl8	119.9

**C1CN[C@H]2CCOC[C@H]2C1**

bond	length (Å)
C1-C2	1.525
C2-N3	1.460
N3-C4	1.462
C4-C5	1.524
C5-C6	1.519
C6-O7	1.416
O7-C8	1.416
C8-C9	1.523
C9-C10	1.529
C10-C1	1.527
C9-C4	1.538

angle	value (degrees)
C2-C1-C10	110.0
C1-C2-N3	113.5
C2-N3-C4	112.1
N3-C4-C5	110.3
N3-C4-C9	113.8
C5-C4-C9	109.6
C4-C5-C6	111.4
C5-C6-O7	111.4
C6-O7-C8	110.9
O7-C8-C9	111.9
C8-C9-C10	112.3
C8-C9-C4	110.3
C10-C9-C4	110.8
C9-C10-C1	112.4

**C1CN[C@H]2CCOC[C@@H]2C1**

bond	length (Å)
C1-C2	1.521
C2-N3	1.460
N3-C4	1.455
C4-C5	1.518
C5-C6	1.521
C6-O7	1.416
O7-C8	1.416
C8-C9	1.518
C9-C10	1.523
C10-C1	1.526
C9-C4	1.524

angle	value (degrees)
C2-C1-C10	110.5
C1-C2-N3	109.6
C2-N3-C4	111.4
N3-C4-C5	111.7
N3-C4-C9	109.2
C5-C4-C9	109.5
C4-C5-C6	109.7
C5-C6-O7	111.8
C6-O7-C8	111.4
O7-C8-C9	111.7
C8-C9-C10	112.9
C8-C9-C4	109.1
C10-C9-C4	110.2
C9-C10-C1	110.1

**CC(=O)c1ccc(S)cn1**

bond	length (Å)
C1-C2	1.501
C2=O3	1.214
C2-C4	1.500
C4:C5	1.393
C5:C6	1.383
C6:C7	1.394
C7-S8	1.756
C7:C9	1.397
C9:N10	1.329
N10:C4	1.337

angle	value (degrees)
C1-C2-O3	122.6
C1-C2-C4	117.6
O3-C2-C4	119.8
C2-C4-C5	119.7
C2-C4-N10	117.4
C5-C4-N10	122.9
C4-C5-C6	118.8
C5-C6-C7	118.7
C6-C7-S8	119.0
C6-C7-C9	118.1
S8-C7-C9	122.8
C7-C9-N10	123.4
C9-N10-C4	118.0